Geometry and vibrations, computed (gas phase, Å, at the energy minimum)

**CC[C@H]1C=C(C(F)(F)F)C1, C7H9F3**

19
C7H9F3
C -2.378 1.150 0.835
H 2.211 1.061 0.333
F 3.477 -1.462 -0.448
H -0.519 1.981 1.538
H -0.316 1.561 -0.934
C 2.239 -1.828 -0.790
H -0.838 -1.333 -0.173
H -0.667 0.254 1.798
C -0.104 0.789 -0.191
F 1.941 -2.935 -0.095
H -2.925 1.314 1.762
H -2.757 0.234 0.381
C -0.231 -0.660 -0.778
C 1.258 -0.746 -0.540
F 2.264 -2.181 -2.083
H -2.607 1.976 0.160
C -0.880 1.055 1.085
H -0.544 -0.720 -1.819
C 1.375 0.489 -0.042

Frequencies (harmonic, cm-1): 46, 67, 99, 165, 194, 209, 259, 346, 405, 443, 464, 485, 591, 605, 738, 766, 806, 885, 925, 938, 953, 984, 1059, 1093, 1108, 1134, 1174, 1184, 1194, 1215, 1230, 1276, 1294, 1333, 1377, 1394, 1418, 1480, 1497, 1508, 1512, 1696, 3027, 3037, 3048, 3065, 3070, 3110, 3120, 3123, 3213
Zero-point energy: 93.4 kcal/mol
Entropy at 298.15 K (vibrations below 60 cm^-1 counted as 60): 413.1 J/(mol K)
Rotational constants (GHz): 3.218, 0.635, 0.611

**CC[C@H]1C=C(COC)C1, C8H14O**

23
C8H14O
H 1.704 1.580 0.382
H -3.743 1.454 0.171
H 3.357 1.420 -0.247
H -2.279 0.715 -1.729
H 3.093 1.923 1.438
C 0.922 -0.856 -0.193
H -3.840 -0.292 -0.052
H 0.475 -0.615 -2.362
C -0.294 -0.873 0.711
H -1.321 1.416 -0.439
H 2.590 -1.954 0.542
C 2.726 1.288 0.638
C -3.174 0.527 0.221
C 2.372 -0.972 0.122
C -1.131 -0.702 -0.602
C 0.206 -0.704 -1.317
H -2.872 0.375 1.258
O 2.787 -0.041 1.106
H 2.962 -0.849 -0.794
H -1.751 -1.576 -0.820
H -0.370 -0.030 1.400
H -0.460 -1.799 1.262
C -1.959 0.565 -0.695

Frequencies (harmonic, cm-1): 54, 58, 103, 133, 161, 199, 235, 272, 338, 374, 425, 440, 531, 710, 759, 795, 864, 926, 935, 944, 965, 989, 1010, 1064, 1091, 1112, 1139, 1181, 1185, 1205, 1217, 1225, 1240, 1284, 1288, 1333, 1345, 1386, 1390, 1415, 1476, 1476, 1490, 1495, 1498, 1507, 1512, 1517, 1680, 2994, 2998, 3020, 3034, 3037, 3048, 3056, 3062, 3085, 3101, 3108, 3116, 3141, 3182
Zero-point energy: 128.6 kcal/mol
Entropy at 298.15 K (vibrations below 60 cm^-1 counted as 60): 418.7 J/(mol K)
Rotational constants (GHz): 3.262, 0.815, 0.759

**CC[C@H]1C=C(c2ccccc2)C1, C12H14**

26
C12H14
C 2.911 -0.428 3.186
H 2.502 -1.602 0.031
C 3.195 -1.094 1.995
C 0.082 -0.396 0.007
H -3.133 1.753 -1.795
C 0.787 0.260 2.281
H -0.749 1.400 -2.531
H -2.028 -0.127 0.633
H -3.649 0.458 -2.870
H -2.143 -1.140 -1.594
C 2.279 -1.084 0.954
C 1.706 0.250 3.325
C -1.502 0.617 -2.656
C 1.060 -0.408 1.086
H 0.685 -1.530 -1.822
C -1.290 0.246 -0.077
H -0.152 0.787 2.390
C -2.893 1.231 -2.722
H 1.481 0.771 4.245
H 3.625 -0.438 3.996
C -1.369 -0.372 -1.513
C 0.011 -0.925 -1.230
H -2.979 1.945 -3.540
H -1.274 0.112 -3.598
H 4.132 -1.622 1.882
H -1.296 1.338 -0.064

Frequencies (harmonic, cm-1): 43, 57, 87, 146, 157, 203, 253, 316, 380, 405, 408, 453, 491, 536, 626, 687, 703, 754, 767, 806, 855, 860, 921, 929, 937, 953, 985, 987, 1004, 1015, 1040, 1052, 1080, 1090, 1100, 1120, 1172, 1182, 1196, 1207, 1224, 1267, 1288, 1302, 1330, 1343, 1361, 1389, 1415, 1475, 1482, 1495, 1506, 1512, 1528, 1622, 1644, 1667, 3022, 3030, 3034, 3042, 3064, 3096, 3106, 3115, 3175, 3178, 3185, 3188, 3196, 3207
Zero-point energy: 140.7 kcal/mol
Entropy at 298.15 K (vibrations below 60 cm^-1 counted as 60): 434.4 J/(mol K)
Rotational constants (GHz): 3.111, 0.416, 0.380

**CN(C)C1=C[C@H](C(F)(F)F)C1, C7H10F3N**

21
C7H10F3N
H -2.250 -0.810 -1.482
H 1.429 1.331 -0.057
C -1.489 -1.594 -1.384
C -0.564 -0.354 1.155
C 0.374 -0.396 -2.413
H 1.098 -0.071 2.608
C 0.560 0.424 1.800
C 0.073 -0.422 -0.034
H -1.516 -2.225 -2.269
F -0.363 2.556 1.335
C 1.282 0.363 0.419
C 0.230 1.811 2.275
N -0.159 -1.042 -1.229
H 2.221 -0.189 0.432
F -0.595 1.782 3.331
H -1.728 -2.203 -0.515
H 1.393 -0.068 -2.222
H 0.390 -1.109 -3.234
H -0.223 0.473 -2.715
F 1.335 2.472 2.657
H -1.497 -0.730 1.543

Frequencies (harmonic, cm-1): 56, 62, 88, 165, 181, 201, 233, 238, 299, 305, 403, 422, 490, 521, 531, 591, 643, 679, 759, 811, 922, 955, 979, 1025, 1031, 1084, 1120, 1128, 1158, 1177, 1188, 1197, 1216, 1221, 1268, 1312, 1323, 1403, 1419, 1448, 1473, 1482, 1494, 1501, 1510, 1526, 1692, 2988, 2991, 3067, 3076, 3091, 3093, 3124, 3135, 3140, 3232
Zero-point energy: 104.2 kcal/mol
Entropy at 298.15 K (vibrations below 60 cm^-1 counted as 60): 435.4 J/(mol K)
Rotational constants (GHz): 2.496, 0.580, 0.543

**CN(C)C1=C[C@H](CCO)C1, C8H15NO**

25
C8H15NO
H -0.642 2.229 -0.051
C -0.574 0.062 0.360
C -1.640 -1.556 1.734
H -1.149 -2.327 1.143
H 1.316 -1.689 -0.890
H -2.667 -1.440 1.367
H -1.671 -1.882 2.772
H -0.651 1.580 2.445
H 2.533 0.222 -0.474
O 2.143 -1.603 -1.371
H -0.698 1.192 -2.230
C -1.305 0.718 2.552
H 1.725 1.540 -2.489
H -2.339 1.038 2.373
H -0.975 -1.472 -1.225
H -1.229 0.352 3.574
H 1.000 1.614 0.245
C 1.343 0.541 -2.256
H 1.200 0.024 -3.207
C -0.611 -0.522 -0.859
H 3.363 -0.130 -1.984
C 0.012 1.360 -0.140
C -0.003 0.688 -1.555
N -0.887 -0.325 1.637
C 2.406 -0.213 -1.471

Frequencies (harmonic, cm-1): 55, 64, 82, 167, 175, 197, 221, 238, 292, 332, 352, 405, 438, 496, 521, 558, 632, 756, 789, 860, 908, 928, 949, 983, 1003, 1063, 1080, 1083, 1109, 1127, 1131, 1175, 1190, 1196, 1211, 1217, 1255, 1289, 1320, 1355, 1385, 1400, 1413, 1437, 1447, 1472, 1473, 1479, 1493, 1500, 1509, 1517, 1525, 1679, 2980, 2985, 3011, 3017, 3039, 3052, 3071, 3087, 3089, 3096, 3104, 3132, 3139, 3197, 3795
Zero-point energy: 139.7 kcal/mol
Entropy at 298.15 K (vibrations below 60 cm^-1 counted as 60): 435.1 J/(mol K)
Rotational constants (GHz): 2.362, 0.782, 0.696

**CN(C)C1=C[C@H](Cl)C1, C6H10ClN**

18
C6H10ClN
C -0.373 0.809 -1.854
H 1.559 1.824 0.700
C 1.379 1.614 -0.352
C -0.565 -1.600 1.695
H 1.351 2.556 -0.896
H -0.459 1.796 -2.304
C 0.523 -0.607 1.443
C -0.095 -0.116 0.343
H -2.239 -0.654 0.531
H -1.356 0.344 -1.853
Cl -0.086 -3.336 1.652
H -1.151 -1.490 2.602
H -1.272 -1.837 -0.394
H 1.421 -0.366 1.988
C -1.249 -1.091 0.396
H 0.300 0.202 -2.471
N 0.105 0.943 -0.492
H 2.207 1.008 -0.735

Frequencies (harmonic, cm-1): 76, 101, 161, 186, 208, 242, 316, 329, 408, 489, 528, 632, 657, 778, 907, 934, 978, 1026, 1032, 1084, 1123, 1128, 1174, 1196, 1204, 1221, 1262, 1269, 1326, 1416, 1448, 1472, 1479, 1493, 1502, 1510, 1526, 1686, 2991, 2994, 3059, 3090, 3092, 3113, 3124, 3135, 3141, 3235
Zero-point energy: 95.0 kcal/mol
Entropy at 298.15 K (vibrations below 60 cm^-1 counted as 60): 387.5 J/(mol K)
Rotational constants (GHz): 4.216, 0.847, 0.775